Calculated geometry and vibrations of C#CC(C)(C)CSC, C7H12S (isolated molecules, Å, at the energy minimum)

20
C#CC(C)(C)CSC
C 2.179 0.009 1.133
C 1.257 0.225 0.386
C 0.169 0.544 -0.549
C 0.507 -0.017 -1.932
C 0.026 2.069 -0.634
C -1.170 -0.027 -0.052
S -1.284 -1.822 0.116
C -0.818 -2.039 1.843
H 2.988 -0.189 1.790
H 1.447 0.400 -2.289
H 0.597 -1.101 -1.895
H -0.281 0.247 -2.638
H -0.766 2.326 -1.338
H -0.220 2.492 0.339
H 0.956 2.519 -0.978
H -1.438 0.421 0.906
H -1.939 0.255 -0.774
H -1.474 -1.456 2.487
H 0.218 -1.762 2.012
H -0.954 -3.095 2.066

Frequencies (harmonic, cm-1): 48, 108, 138, 162, 174, 222, 238, 257, 289, 339, 371, 387, 539, 571, 641, 651, 687, 730, 791, 845, 932, 959, 969, 982, 1012, 1041, 1147, 1195, 1243, 1296, 1314, 1357, 1398, 1418, 1454, 1474, 1490, 1494, 1496, 1504, 1518, 2165, 3034, 3036, 3041, 3049, 3098, 3114, 3117, 3126, 3136, 3137, 3160, 3461
Zero-point energy: 446 kJ/mol
Entropy at 298.15 K (vibrations below 60 cm^-1 counted as 60): 414.4 J/(mol K)
Rotational constants (GHz): 2.265, 1.280, 1.029